Bonds broken and formed, calculated (gas phase, 298.15 K, bond dissociation enthalpies in kJ/mol, ±3 kJ/mol)

CS(=O)(=O)c1c[nH]c2cc(C=O)ccc12 + hydrogen chloride, Cl → CS(=O)(=O)c1c[nH]c2cc(C=O)cc(Cl)c12 + hydrogen, [H][H]: ΔH 77 kJ/mol
  broken: C-H in CS(=O)(=O)c1c[nH]c2cc(C=O)ccc12 481, Cl-H in hydrogen chloride, Cl 431
  formed: C-Cl in CS(=O)(=O)c1c[nH]c2cc(C=O)cc(Cl)c12 400, H-H in hydrogen, [H][H] 435